Reaction energies (calculated, gas phase, 298.15 K, machine-learned potential, ±0.9 kcal/mol):

| reaction | type | heat of reaction (kcal/mol) |
| --- | --- | --- |
| C=CCCC(=O)OC(C=C)c1ccc(N)cc1 + O = C=CC(O)c1ccc(N)cc1 + C=CCCC(=O)O | hydrolysis of the C(=O)-O bond | 4.7 |
| C=CCCC(=O)OC(C=C)c1ccc(N)cc1 + ClCl = C=CCCC(=O)OC(C=C)c1ccc(N)c(Cl)c1 + Cl | chlorination of the aromatic ring | -29.7 |
| C=CCCC(=O)OC(C=C)c1ccc(N)cc1 + C = C=CCCC(=O)OCC=C + Cc1ccc(N)cc1 | exchange of groups with methane | 6.9 |
| C=CCCC(=O)OC(C=C)c1ccc(N)cc1 + C=CC=C = C=CC(OC(=O)CCC1CC=CCC1)c1ccc(N)cc1 | Diels-Alder reaction with 1,3-butadiene | -41.8 |